Computed reaction enthalpies from bond strengths (gas phase, 298.15 K, bond dissociation enthalpies in kcal/mol, machine-learned potential, ±0.5 kcal/mol)

Brc1cccc(C=CC2CO2)c1 + F -> FC1CO1 + C=Cc1cccc(Br)c1; broken C-C in Brc1cccc(C=CC2CO2)c1 108.3, F-H in F 136.3; formed C-F in FC1CO1 122.3, C-H in C=Cc1cccc(Br)c1 111.0; ΔH 244.6 - 233.3 = 11.3 kcal/mol

CCC1CCC(C=O)CC1 + N -> NCC1CCC(C=O)CC1 + C; broken C-C in CCC1CCC(C=O)CC1 89.2, N-H in N 107.2; formed C-N in NCC1CCC(C=O)CC1 85.7, C-H in C 104.7; ΔH 196.4 - 190.4 = 6.0 kcal/mol